## Bond strengths of NCN1CCC(C(N)=O)C1 (calculated, gas phase, 298.15 K, ±0.5 kcal/mol)

| bond | radicals formed | bond dissociation enthalpy (kcal/mol) |
| --- | --- | --- |
| C-N | amino radical, [NH2] + [CH2]N1CCC(C(N)=O)C1 | 81.7 |
| C-N | [CH2]N + NC(=O)C1CC[N]C1 | 75.6 |
| C-C | NCN1C[CH]CC1 + N[C]=O | 86.8 |
| C-N | NCN1CCC([C]=O)C1 + amino radical, [NH2] | 100.4 |
| N-H | [NH]CN1CCC(C(N)=O)C1 + hydrogen atom, [H] | 100.9 |
| C-H | N[CH]N1CCC(C(N)=O)C1 + hydrogen atom, [H] | 92.7 |
| C-H | NCN1[CH]CC(C(N)=O)C1 + hydrogen atom, [H] | 93.0 |
| C-H | NCN1C[CH]C(C(N)=O)C1 + hydrogen atom, [H] | 97.5 |
| C-H | NCN1CC[C](C(N)=O)C1 + hydrogen atom, [H] | 92.4 |
| N-H | [NH]C(=O)C1CCN(CN)C1 + hydrogen atom, [H] | 114.2 |
| C-H | NCN1[CH]C(C(N)=O)CC1 + hydrogen atom, [H] | 92.7 |